**Computed deprotonation enthalpies (gas phase, 298.15 K, from a machine-learned potential, ±0.02 eV)**

**FC(F)c1cc(NCc2ccnnc2)cc2ncnnc12**

| ion formed | atom | deprotonation enthalpy (eV) |
| --- | --- | --- |
| FC(F)c1cc([N-]Cc2ccnnc2)cc2ncnnc12 | N | 14.074 |

**CC(=O)C1(NN)CC1**

| ion formed | atom | deprotonation enthalpy (eV) |
| --- | --- | --- |
| [CH2-]C(=O)C1(NN)CC1 | C | 15.687 |
| CC(=O)C1([N-]N)CC1 | N | 16.459 |
| CC(=O)C1(N[NH-])CC1 | N | 16.728 |

**O=Cc1ccc2nc(O)[nH]c2c1**

| ion formed | atom | deprotonation enthalpy (eV) |
| --- | --- | --- |
| O=Cc1ccc2nc([O-])[nH]c2c1 | O | 13.946 |
| O=Cc1ccc2nc(O)[n-]c2c1 | N | 14.256 |